Computed bonds broken and formed (gas phase, 298.15 K, bond dissociation enthalpies in kcal/mol, machine-learned potential, ±0.6 kcal/mol)

NCCOc1cccc(C=O)c1 + O (water) → NO (hydroxylamine) + CCOc1cccc(C=O)c1: ΔH 39.2 kcal/mol
  broken: N-C in NCCOc1cccc(C=O)c1 87.1, O-H in O (water) 118.6
  formed: N-O in NO (hydroxylamine) 63.6, C-H in CCOc1cccc(C=O)c1 102.9

O=[N+]([O-])CNS(=O)(=O)CC(F)(F)F + Cl (hydrogen chloride) → O=[N+]([O-])C(Cl)NS(=O)(=O)CC(F)(F)F + [H][H] (hydrogen): ΔH 22.3 kcal/mol
  broken: C-H in O=[N+]([O-])CNS(=O)(=O)CC(F)(F)F 92.2, Cl-H in Cl (hydrogen chloride) 103.0
  formed: C-Cl in O=[N+]([O-])C(Cl)NS(=O)(=O)CC(F)(F)F 68.8, H-H in [H][H] (hydrogen) 104.1

CS(=O)(=O)Cc1ccccc1 + Cl (hydrogen chloride) → CS(=O)(=O)C(Cl)c1ccccc1 + [H][H] (hydrogen): ΔH 20.1 kcal/mol
  broken: C-H in CS(=O)(=O)Cc1ccccc1 91.9, Cl-H in Cl (hydrogen chloride) 103.0
  formed: C-Cl in CS(=O)(=O)C(Cl)c1ccccc1 70.7, H-H in [H][H] (hydrogen) 104.1